# Conformers, computed (gas phase, atoms numbered as in the SMILES, hydrogens last, ±0.004 eV)

## O=[N+]([O-])c1noc(Br)c1/C=N\O

conformer: shape | relative energy (eV)
- 1: O1-N2-C4-N5 -47°; C7-C9-C10-N11 140°; C10-N11-O12-H14 177° | 0.000
- 2: O1-N2-C4-N5 -13°; C7-C9-C10-N11 53°; C10-N11-O12-H14 178° | 0.030

## OCCc1cc2cnnnc2cc1O

- 1: H15-O1-C2-C3 163°; O1-C2-C3-C4 -73°; C2-C3-C4-C5 -105°; C12-C13-O14-H23 151°; hydrogen bond O14-H···O1 1.77 Å | 0.000
- 2: H15-O1-C2-C3 174°; O1-C2-C3-C4 -65°; C2-C3-C4-C5 96°; C12-C13-O14-H23 1° | 0.117
- 3: H15-O1-C2-C3 -176°; O1-C2-C3-C4 -180°; C2-C3-C4-C5 101°; C12-C13-O14-H23 2° | 0.144
- 4: H15-O1-C2-C3 -64°; O1-C2-C3-C4 -65°; C2-C3-C4-C5 9°; C12-C13-O14-H23 0° | 0.152

## OB(O)CC[C@@H](Br)c1ccc(Cl)cc1

- 1: H15-O1-B2-O3 -179°; O1-B2-O3-H16 -1°; O1-B2-C4-C5 -170°; B2-C4-C5-C6 64°; C4-C5-C6-Br7 62° | 0.000
- 2: H15-O1-B2-O3 1°; O1-B2-O3-H16 179°; O1-B2-C4-C5 -13°; B2-C4-C5-C6 -62°; C4-C5-C6-Br7 180° | 0.001
- 3: H15-O1-B2-O3 -1°; O1-B2-O3-H16 0°; O1-B2-C4-C5 4°; B2-C4-C5-C6 65°; C4-C5-C6-Br7 62° | 0.132
- 4: H15-O1-B2-O3 178°; O1-B2-O3-H16 174°; O1-B2-C4-C5 -159°; B2-C4-C5-C6 77°; C4-C5-C6-Br7 169° | 0.168
- 5: H15-O1-B2-O3 179°; O1-B2-O3-H16 -180°; O1-B2-C4-C5 142°; B2-C4-C5-C6 -84°; C4-C5-C6-Br7 59° | 0.193

## CNC(C)(C)c1c(Cl)oc([N+](=O)[O-])c1N

- 1: C1-N2-C3-C4 56°; N2-C3-C6-C7 141°; O9-C10-N11-O12 1°; C10-C14-N15-H26 -159°; hydrogen bond N15-H···N2 2.12 Å; hydrogen bond N15-H···O13 2.17 Å | 0.000
- 2: C1-N2-C3-C4 51°; N2-C3-C6-C7 171°; O9-C10-N11-O12 -2°; C10-C14-N15-H26 167°; hydrogen bond N15-H···N2 2.09 Å; hydrogen bond N15-H···O13 2.13 Å | 0.135
- 3: C1-N2-C3-C4 -69°; N2-C3-C6-C7 49°; O9-C10-N11-O12 -179°; C10-C14-N15-H26 -157°; hydrogen bond N15-H···O12 2.07 Å | 0.208

## O=S(=O)(CCNc1ccccn1)c1ccccn1

- 1: O1-S2-C4-C5 -49°; S2-C4-C5-N6 69°; C4-C5-N6-C7 172°; C5-N6-C7-C8 167°; O1-S2-C13-C14 -19°; hydrogen bond N6-H···O1 2.10 Å | 0.000
- 2: O1-S2-C4-C5 74°; S2-C4-C5-N6 74°; C4-C5-N6-C7 68°; C5-N6-C7-C8 -165°; O1-S2-C13-C14 -115° | 0.002
- 3: O1-S2-C4-C5 66°; S2-C4-C5-N6 -71°; C4-C5-N6-C7 -169°; C5-N6-C7-C8 -166°; O1-S2-C13-C14 -18°; hydrogen bond N6-H···O1 2.17 Å | 0.045
- 4: O1-S2-C4-C5 -174°; S2-C4-C5-N6 -169°; C4-C5-N6-C7 70°; C5-N6-C7-C8 -169°; O1-S2-C13-C14 125° | 0.069
- 5: O1-S2-C4-C5 -175°; S2-C4-C5-N6 -177°; C4-C5-N6-C7 83°; C5-N6-C7-C8 168°; O1-S2-C13-C14 123° | 0.079

## C=C(C)c1ccnc(CC(C)=O)n1

- 1: C1-C2-C4-C5 -179°; N7-C8-C9-C10 -102°; C8-C9-C10-C11 37° | 0.000
- 2: C1-C2-C4-C5 179°; N7-C8-C9-C10 81°; C8-C9-C10-C11 32° | 0.006
- 3: C1-C2-C4-C5 178°; N7-C8-C9-C10 -95°; C8-C9-C10-C11 -174° | 0.009
- 4: C1-C2-C4-C5 20°; N7-C8-C9-C10 105°; C8-C9-C10-C11 -37° | 0.010
- 5: C1-C2-C4-C5 -20°; N7-C8-C9-C10 102°; C8-C9-C10-C11 -35° | 0.011